Calculated heats of reaction (gas phase, 298.15 K, ±2 kJ/mol)

| reaction | type | heat of reaction (kJ/mol) | Gibbs energy of reaction (kJ/mol) |
| --- | --- | --- | --- |
| NC(O)(Br)CCl + Cl (hydrogen chloride) ⇌ NC(O)(Cl)CCl + Br (hydrogen bromide) | exchange of bromine for chlorine | 5.6 | 5.6 |
| NC(O)(Br)CCl ⇌ NC(Br)=CCl + O (water) | loss of water | 68.5 | 20.1 |
| NC(O)(Br)CCl + O (water) ⇌ NC(O)(Br)CO + Cl (hydrogen chloride) | exchange of chlorine for hydroxyl | 14.0 | 16.9 |
| NC(O)(Br)CCl + C (methane) ⇌ CC(N)(O)Br + CCl (chloromethane) | exchange of groups with methane | 8.0 | 1.6 |
| NC(O)(Br)CCl ⇌ NC(O)=CCl + Br (hydrogen bromide) | loss of hydrogen bromide | 68.4 | 22.0 |
| NC(O)(Br)CCl + C (methane) ⇌ CCCl (chloroethane) + NC(O)Br | exchange of groups with methane | 21.8 | 10.9 |
| NC(O)(Br)CCl + N (ammonia) ⇌ NC(N)(O)CCl + Br (hydrogen bromide) | exchange of bromine for amino | -5.0 | -1.6 |
| NC(O)(Br)CCl + ClCl (chlorine) ⇌ NC(O)(Br)C(Cl)Cl + Cl (hydrogen chloride) | chlorination of a saturated carbon | -99.6 | -95.8 |
| N#CCCC(=N)O + C (methane) ⇌ C#N (hydrogen cyanide) + CCCC(=N)O | exchange of groups with methane | 36.1 | 34.5 |
| N#CCCC(=N)O + ClCl (chlorine) ⇌ N#CCC(Cl)C(=N)O + Cl (hydrogen chloride) | chlorination of a saturated carbon | -110.8 | -106.9 |
| N#CCCC(=N)O + [H][H] (hydrogen) ⇌ N#CCCC(N)O | hydrogenation of the C=N bond | -62.3 | -25.5 |
| N#CCCC(=N)O + O (water) ⇌ N=C(O)CCC(N)=O | addition of water to the C≡N bond | -86.1 | -35.4 |
| N#CCCC(=N)O + ClCl (chlorine) ⇌ N#CC(Cl)CC(=N)O + Cl (hydrogen chloride) | chlorination of a saturated carbon | -98.8 | -95.3 |
| N#CCCC(=N)O + C (methane) ⇌ CC(=N)O + CCC#N | exchange of groups with methane | 2.2 | -5.5 |
| C=C(C1CC1)N(C)C + [H][H] (hydrogen) ⇌ CC(C1CC1)N(C)C | hydrogenation of the C=C bond | -102.9 | -65.6 |
| C=C(C1CC1)N(C)C + ClCl (chlorine) ⇌ C=C(C1CC1)N(C)CCl + Cl (hydrogen chloride) | chlorination of a saturated carbon | -144.4 | -142.0 |
| C=C(C1CC1)N(C)C + C (methane) ⇌ C=CN(C)C + CC1CC1 (methylcyclopropane) | exchange of groups with methane | 18.8 | 9.2 |
| C=C(C1CC1)N(C)C + O (water) ⇌ CN(C)C(C)(O)C1CC1 | addition of water to the C=C bond | -49.6 | 0.7 |
| C=C(C1CC1)N(C)C + Cl (hydrogen chloride) ⇌ CN(C)C(C)(Cl)C1CC1 | addition of hydrogen chloride to the C=C bond | -63.5 | -18.4 |
| C=C(C1CC1)N(C)C + ClCl (chlorine) ⇌ C=C(N(C)C)C1(Cl)CC1 + Cl (hydrogen chloride) | chlorination of a saturated carbon | -121.6 | -118.0 |
| C=C(C1CC1)N(C)C + O (water) ⇌ CN(C)C(CO)C1CC1 | addition of water to the C=C bond | -18.5 | 30.0 |
| C=C(C1CC1)N(C)C + Br (hydrogen bromide) ⇌ CN(C)C(CBr)C1CC1 | addition of hydrogen bromide to the C=C bond | -44.7 | 1.4 |
| CC=C(CC)C1CC1 + Cl (hydrogen chloride) ⇌ CCC(Cl)(CC)C1CC1 | addition of hydrogen chloride to the C=C bond | -69.0 | -17.7 |
| CC=C(CC)C1CC1 + Cl (hydrogen chloride) ⇌ CCC(C(C)Cl)C1CC1 | addition of hydrogen chloride to the C=C bond | -63.3 | -14.4 |
| CC=C(CC)C1CC1 + C=CC=C (1,3-butadiene) ⇌ CCC1(C2CC2)CC=CCC1C | Diels-Alder reaction with 1,3-butadiene | -151.1 | -81.5 |
| CC=C(CC)C1CC1 + O (water) ⇌ CCC(C(C)O)C1CC1 | addition of water to the C=C bond | -37.1 | 13.2 |
| CC=C(CC)C1CC1 + C (methane) ⇌ CC1CC1 (methylcyclopropane) + CC=CCC | exchange of groups with methane | 17.4 | 9.7 |
| CC=C(CC)C1CC1 + BrBr (bromine) ⇌ CCC(Br)(C(C)Br)C1CC1 | addition of bromine to the C=C bond | -129.2 | -73.2 |
| CC=C(CC)C1CC1 + [H][H] (hydrogen) ⇌ CCC(CC)C1CC1 | hydrogenation of the C=C bond | -113.5 | -73.6 |
| CC=C(CC)C1CC1 + Br (hydrogen bromide) ⇌ CCC(Br)(CC)C1CC1 | addition of hydrogen bromide to the C=C bond | -75.1 | -23.0 |
| [N-]=[N+]=NC(=O)C[N+](=O)[O-] + C (methane) ⇌ CC[N+](=O)[O-] + [N-]=[N+]=NC=O | exchange of groups with methane | 9.4 | 1.1 |
| [N-]=[N+]=NC(=O)C[N+](=O)[O-] + [H][H] (hydrogen) ⇌ NC(=O)C[N+](=O)[O-] + N#N (nitrogen) | reduction of the azide with hydrogen | -364.2 | -371.6 |
| [N-]=[N+]=NC(=O)C[N+](=O)[O-] + ClCl (chlorine) ⇌ [N-]=[N+]=NC(=O)C(Cl)[N+](=O)[O-] + Cl (hydrogen chloride) | chlorination of a saturated carbon | -89.8 | -86.7 |
| [N-]=[N+]=NC(=O)C[N+](=O)[O-] + 3 [H][H] (hydrogen) ⇌ [N-]=[N+]=NC(=O)CN + 2 O (water) | reduction of the nitro group with hydrogen | -462.9 | -449.7 |
| [N-]=[N+]=NC(=O)C[N+](=O)[O-] ⇌ O=C=NC[N+](=O)[O-] + N#N (nitrogen) | rearrangement of the acyl azide to the isocyanate | -244.2 | -289.6 |
| [N-]=[N+]=NC(=O)C[N+](=O)[O-] + C#C (acetylene) ⇌ O=C(C[N+](=O)[O-])n1ccnn1 | addition of acetylene to the azide | -249.9 | -196.5 |
| [N-]=[N+]=NC(=O)C[N+](=O)[O-] + C (methane) ⇌ CC(=O)N=[N+]=[N-] + C[N+](=O)[O-] (nitromethane) | exchange of groups with methane | -15.1 | -27.4 |
| O=CCCCB(O)O + [H][H] (hydrogen) ⇌ OCCCCB(O)O | hydrogenation of the C=O bond | -69.5 | -34.5 |
| O=CCCCB(O)O + ClCl (chlorine) ⇌ O=CCC(Cl)CB(O)O + Cl (hydrogen chloride) | chlorination of a saturated carbon | -120.3 | -122.2 |
| O=CCCCB(O)O + OO (hydrogen peroxide) ⇌ O=C(O)CCCB(O)O + O (water) | oxidation of the C(=O)-H group with hydrogen peroxide | -365.0 | -362.9 |
| O=CCCCB(O)O + C (methane) ⇌ C=O (formaldehyde) + CCCCB(O)O | exchange of groups with methane | 54.9 | 44.8 |
| O=CCCCB(O)O + NO (hydroxylamine) ⇌ ON=CCCCB(O)O + O (water) | oxime formation | -56.3 | -50.5 |
| O=CCCCB(O)O + CO (methanol) ⇌ COC(O)CCCB(O)O | addition of methanol to the carbonyl group | -41.4 | 10.8 |
| O=CCCCB(O)O + C (methane) ⇌ CC=O (acetaldehyde) + CCCB(O)O | exchange of groups with methane | 20.5 | 6.7 |
| O=CCCCB(O)O + O (water) ⇌ OB(O)CCCC(O)O | hydration of the carbonyl group | -19.3 | 23.6 |